Vibrations (calculated, isolated molecules, harmonic):

**CC(=O)N/C=C\C=N\OC(C)=O, C7H10N2O3**

Vibrational wavenumbers, cm⁻¹: 25, 30, 54, 57, 61, 103, 118, 145, 211, 233, 289, 343, 388, 436, 500, 539, 595, 604, 631, 645, 763, 770, 773, 924, 957, 987, 1002, 1008, 1014, 1038, 1058, 1062, 1070, 1158, 1238, 1251, 1290, 1351, 1407, 1408, 1442, 1481, 1482, 1487, 1496, 1532, 1615, 1692, 1778, 1833, 3057, 3068, 3136, 3136, 3143, 3161, 3184, 3216, 3231, 3482
Zero-point energy: 107.5 kcal/mol
Entropy at 298.15 K (vibrations below 60 cm^-1 counted as 60): 491.7 J/(mol K)
Rotational constants (GHz): 1.555, 0.479, 0.368

**C[S@@](=O)CP(=O)(O)O, C2H7O4PS**

Vibrational wavenumbers, cm⁻¹: 59, 144, 189, 219, 243, 258, 283, 333, 352, 388, 402, 428, 524, 672, 708, 742, 767, 818, 903, 964, 980, 992, 1046, 1069, 1108, 1197, 1249, 1316, 1352, 1421, 1461, 1471, 3044, 3071, 3140, 3151, 3166, 3292, 3845
Zero-point energy: 66.9 kcal/mol
Entropy at 298.15 K (vibrations below 60 cm^-1 counted as 60): 395.7 J/(mol K)
Rotational constants (GHz): 2.688, 1.082, 0.990

**C=C(Cl)C1(OCCOC[C@@H](Cl)P(C)C)CCNCC1, C13H24Cl2NO2P**

Vibrational wavenumbers, cm⁻¹: 10, 17, 36, 56, 59, 70, 86, 119, 134, 150, 175, 184, 191, 199, 218, 222, 234, 251, 255, 279, 318, 326, 339, 357, 375, 386, 424, 438, 473, 493, 524, 566, 584, 626, 660, 683, 688, 727, 730, 738, 781, 810, 829, 839, 873, 885, 904, 912, 914, 924, 945, 954, 976, 978, 1016, 1045, 1060, 1070, 1084, 1091, 1134, 1144, 1149, 1169, 1184, 1188, 1193, 1208, 1215, 1261, 1273, 1287, 1290, 1312, 1315, 1329, 1331, 1335, 1354, 1362, 1385, 1399, 1426, 1428, 1432, 1435, 1460, 1469, 1474, 1479, 1483, 1486, 1487, 1497, 1507, 1508, 1515, 1517, 1671, 2948, 2974, 2982, 2992, 3006, 3026, 3032, 3034, 3045, 3049, 3065, 3074, 3079, 3092, 3099, 3108, 3119, 3122, 3124, 3126, 3151, 3172, 3266, 3536
Zero-point energy: 228.2 kcal/mol
Entropy at 298.15 K (vibrations below 60 cm^-1 counted as 60): 643.9 J/(mol K)
Rotational constants (GHz): 0.574, 0.147, 0.136

**COC(=O)/C=C/c1cccc(CC#N)c1, C12H11NO2**

Vibrational wavenumbers, cm⁻¹: 20, 29, 55, 67, 95, 117, 148, 191, 197, 212, 275, 282, 316, 346, 369, 437, 442, 512, 537, 588, 620, 690, 727, 739, 778, 799, 885, 893, 929, 939, 958, 970, 992, 996, 1014, 1016, 1054, 1113, 1175, 1186, 1189, 1211, 1228, 1244, 1247, 1290, 1338, 1346, 1361, 1364, 1470, 1478, 1484, 1496, 1508, 1523, 1631, 1658, 1695, 1777, 2302, 3056, 3067, 3096, 3148, 3163, 3176, 3182, 3185, 3192, 3206, 3208
Zero-point energy: 127.6 kcal/mol
Entropy at 298.15 K (vibrations below 60 cm^-1 counted as 60): 509.0 J/(mol K)
Rotational constants (GHz): 0.941, 0.287, 0.220